A relaxed molecule, calculated positions (nm). Atoms in no particular order

Positions:
C1 0.0483 -0.2249 0.1722
H2 0.0678 0.2030 -0.0550
H3 0.1094 -0.2618 0.0900
C4 0.0612 0.0044 0.0226
C5 0.1705 0.0318 0.1166
C6 -0.1217 0.1185 -0.1144
N7 0.2540 0.0525 0.1939
S8 -0.0665 -0.1035 0.1077
H9 -0.1713 0.2149 -0.1280
H10 -0.1960 0.0495 -0.0749
H11 0.1089 -0.1780 0.2495
H12 -0.1467 0.0299 -0.2985
O13 0.1100 -0.0689 -0.0854
H14 0.0526 -0.0454 -0.1617
C15 -0.0082 0.1358 -0.0144
N16 -0.0706 0.0621 -0.2403
H17 -0.0119 -0.3051 0.2140
O18 -0.1221 -0.0277 0.2219
H19 -0.0211 0.1329 -0.2931
H20 -0.0465 0.1803 0.0774

Bonds of each atom but hydrogen, with their lengths:
C1: H3 0.1089, S8 0.1791, H11 0.1088, H17 0.1086
C4: C5 0.1467, S8 0.1876, O13 0.1393, C15 0.1531
C5: C4 0.1467, N7 0.1157
C6: H9 0.1093, H10 0.1088, C15 0.1523, N16 0.1471
N7: C5 0.1157
S8: C1 0.1791, C4 0.1876, O18 0.1479
O13: C4 0.1393, H14 0.0983
C15: H2 0.1093, C4 0.1531, C6 0.1523, H20 0.1090
N16: C6 0.1471, H12 0.1011, H19 0.1012
O18: S8 0.1479

Double bond: S8=O18
Triple bond: C5#N7

SMILES: C[S@@](=O)[C@](O)(C#N)CCN

Atoms in the order of the SMILES: C1, S8, O18, C4, O13, C5, N7, C15, C6, N16